Calculated tautomers (gas phase, 298.15 K, machine-learned potential, ±0.4 kcal/mol):

tautomer A	tautomer B	ΔH (A to B) (kcal/mol)	ΔG (A to B) (kcal/mol)	B at equilibrium (%)
CN(C)CC(=O)C(F)F	CN(C)C=C(O)C(F)F	2.5	2.6	1
CN(C)CC(=O)C(F)F	CN(C)CC(O)=C(F)F	11.6	12.1	<1
CN(C)CC(=O)CCl	CN(C)CC(O)=CCl	5.9	6.6	<1
CN(C)CC(=O)CCl	CN(C)C=C(O)CCl	4.7	4.9	<1